Calculated bonds broken and formed (isolated molecules, 298.15 K, bond dissociation enthalpies in kcal/mol, ±0.5 kcal/mol)

CC#CCNC(=O)C(N)[SiH3] + CCl (chloromethane) → CNC(=O)C(N)[SiH3] + CC#CCCl; broken N-C in CC#CCNC(=O)C(N)[SiH3] 84.7, C-Cl in CCl (chloromethane) 83.6; formed N-C in CNC(=O)C(N)[SiH3] 97.1, C-Cl in CC#CCCl 70.1; ΔH 168.3 - 167.2 = 1.1 kcal/mol

O=C(O)CC1C=CNC=C1 + F (hydrogen fluoride) → FC1C=CNC=C1 + CC(=O)O (acetic acid); broken C-C in O=C(O)CC1C=CNC=C1 58.4, F-H in F (hydrogen fluoride) 136.3; formed C-F in FC1C=CNC=C1 91.1, C-H in CC(=O)O (acetic acid) 98.6; ΔH 194.7 - 189.7 = 5.0 kcal/mol